**Isomers of C9H11BN4O4 (computed, gas phase, 298.15 K, ±0.03 eV)**

isomer: enthalpy above the lowest of these (eV)
OC[C@@H](Cc1cnncn1)c1cc(B(O)O)on1: 2.272
OB(O)O[C@@H](c1nn[nH]n1)[C@@H](O)c1ccccc1: 0.000